Torsional energies, computed (gas phase, the rest relaxed at each angle, atoms numbered as in the SMILES, hydrogens last, ±0.1 kcal/mol)

**CC(=N)CN**

| C1-C2-C4-N5 angle (degrees) | energy (kcal/mol) |
| --- | --- |
| 0 | 3.9 |
| 30 | 2.9 |
| 60 | 2.2 |
| 90 | 2.4 |
| 120 | 2.6 |
| 150 | 1.0 |
| 180 | 0.0 |
| 210 | 1.0 |
| 240 | 2.6 |
| 270 | 2.4 |
| 300 | 2.2 |
| 330 | 2.9 |

**C[S@@](=O)[C@@H]1C=CC1**

| C1-S2-C4-C5 angle (degrees) | energy (kcal/mol) |
| --- | --- |
| 0 | 3.5 |
| 30 | 1.2 |
| 60 | 1.4 |
| 90 | 3.4 |
| 120 | 5.2 |
| 150 | 2.2 |
| 180 | 0.0 |
| 210 | 2.2 |
| 240 | 3.7 |
| 270 | 1.2 |
| 300 | 0.1 |
| 330 | 2.3 |

**C=CC(=S)CBr**

| C1-C2-C3-S4 angle (degrees) | energy (kcal/mol) |
| --- | --- |
| 0 | 0.7 |
| 30 | 1.3 |
| 60 | 3.6 |
| 90 | 5.8 |
| 120 | 4.1 |
| 150 | 1.2 |
| 180 | 0.0 |
| 210 | 1.2 |
| 240 | 4.1 |
| 270 | 5.8 |
| 300 | 3.6 |
| 330 | 1.3 |